Bonds broken and formed, calculated (isolated molecules, 298.15 K, bond dissociation enthalpies in kcal/mol, from a machine-learned potential, ±0.5 kcal/mol)

O=[N+]([O-])N1CC1 + hydrogen peroxide (OO) → O=[N+]([O-])N1CC1O + water (O): ΔH -66.6 kcal/mol
  broken: C-H in O=[N+]([O-])N1CC1 107.0, O-O in hydrogen peroxide (OO) 50.1
  formed: C-O in O=[N+]([O-])N1CC1O 105.1, H-O in water (O) 118.6